Bond lengths and angles, calculated (isolated molecules, atoms numbered as in the SMILES, hydrogens last)

C#CCC[C@H](C)C=O:

bond: length (Å)
- C1#C2: 1.206
- C2-C3: 1.463
- C3-C4: 1.532
- C4-C5: 1.520
- C5-C6: 1.531
- C5-C7: 1.507
- C7=O8: 1.208

angle: value (degrees)
- C1-C2-C3: 178.1
- C2-C3-C4: 112.2
- C3-C4-C5: 113.5
- C4-C5-C6: 112.1
- C4-C5-C7: 112.5
- C6-C5-C7: 108.0
- C5-C7-O8: 125.1

C#CCC[C@H](C)CN:

bond: length (Å)
- C1#C2: 1.206
- C2-C3: 1.462
- C3-C4: 1.532
- C4-C5: 1.525
- C5-C6: 1.523
- C5-C7: 1.525
- C7-N8: 1.462

angle: value (degrees)
- C1-C2-C3: 178.5
- C2-C3-C4: 112.6
- C3-C4-C5: 114.4
- C4-C5-C6: 112.2
- C4-C5-C7: 109.4
- C6-C5-C7: 111.1
- C5-C7-N8: 111.0

C#CCC[C@H](C)Cc1ccccc1:

bond: length (Å)
- C1#C2: 1.206
- C2-C3: 1.462
- C3-C4: 1.533
- C4-C5: 1.527
- C5-C6: 1.523
- C5-C7: 1.534
- C7-C8: 1.504
- C8:C9: 1.393
- C9:C10: 1.392
- C10:C11: 1.390
- C11:C12: 1.392
- C12:C13: 1.389
- C13:C8: 1.396

angle: value (degrees)
- C1-C2-C3: 178.8
- C2-C3-C4: 112.8
- C3-C4-C5: 115.1
- C4-C5-C6: 109.8
- C4-C5-C7: 111.7
- C6-C5-C7: 111.2
- C5-C7-C8: 112.8
- C7-C8-C9: 121.5
- C7-C8-C13: 119.9
- C9-C8-C13: 118.5
- C8-C9-C10: 120.9
- C9-C10-C11: 120.1
- C10-C11-C12: 119.5
- C11-C12-C13: 120.1

C#CCC[C@H](C)OOC:

bond: length (Å)
- C1#C2: 1.206
- C2-C3: 1.462
- C3-C4: 1.531
- C4-C5: 1.517
- C5-C6: 1.513
- C5-O7: 1.428
- O7-O8: 1.450
- O8-C9: 1.414

angle: value (degrees)
- C1-C2-C3: 178.5
- C2-C3-C4: 112.5
- C3-C4-C5: 113.4
- C4-C5-C6: 112.7
- C4-C5-O7: 104.7
- C6-C5-O7: 111.1
- C5-O7-O8: 106.8
- O7-O8-C9: 105.2

C#CCC[C@H](C)S:

bond: length (Å)
- C1#C2: 1.206
- C2-C3: 1.462
- C3-C4: 1.529
- C4-C5: 1.524
- C5-C6: 1.520
- C5-S7: 1.822

angle: value (degrees)
- C1-C2-C3: 178.1
- C2-C3-C4: 112.1
- C3-C4-C5: 114.1
- C4-C5-C6: 111.5
- C4-C5-S7: 112.3
- C6-C5-S7: 111.4

C=C[C@H](C)CCC#N:

bond: length (Å)
- C1=C2: 1.332
- C2-C3: 1.499
- C3-C4: 1.526
- C3-C5: 1.531
- C5-C6: 1.530
- C6-C7: 1.464
- C7#N8: 1.156

angle: value (degrees)
- C1-C2-C3: 124.7
- C2-C3-C4: 110.7
- C2-C3-C5: 110.9
- C4-C3-C5: 110.0
- C3-C5-C6: 113.5
- C5-C6-C7: 111.7
- C6-C7-N8: 178.3